**Calculated conformers of CC[C@H]1CC[C@@H](C(=O)OC)C[C@@H]1[N+](=O)[O-] (gas phase, atoms numbered as in the SMILES, hydrogens last, machine-learned potential, ±0.1 kcal/mol)**

conformer: shape, energy above the lowest (kcal/mol)
1: C1-C2-C3-C4 170°; C5-C6-C7-O8 27°; C6-C7-O9-C10 -178°; C11-C12-N13-O14 178°; C2 on C3 axial; C7 on C6 equatorial; N13 on C12 axial, 0.00
2: C1-C2-C3-C4 175°; C5-C6-C7-O8 -93°; C6-C7-O9-C10 -177°; C11-C12-N13-O14 -176°; C2 on C3 axial; C7 on C6 equatorial; N13 on C12 axial, 0.74
3: C1-C2-C3-C4 71°; C5-C6-C7-O8 103°; C6-C7-O9-C10 177°; C11-C12-N13-O14 -53°, 2.63
4: C1-C2-C3-C4 59°; C5-C6-C7-O8 90°; C6-C7-O9-C10 177°; C11-C12-N13-O14 -59°, 3.03